Conformers, calculated (isolated molecules, atoms numbered as in the SMILES, hydrogens last, machine-learned potential, ±0.4 kJ/mol)

CC(=O)N[C@@H]1CCCC[C@H]1N(C)c1ccccc1P(C)C:

conformer: shape | relative energy (kJ/mol)
1: C1-C2-N4-C5 173°; C2-N4-C5-C6 65°; C9-C10-N11-C12 -36°; C10-N11-C13-C14 55°; C17-C18-P19-C20 11°; N4 on C5 equatorial; N11 on C10 equatorial | 0.0
2: C1-C2-N4-C5 -168°; C2-N4-C5-C6 -74°; C9-C10-N11-C12 49°; C10-N11-C13-C14 33°; C17-C18-P19-C20 -33°; N4 on C5 equatorial; N11 on C10 equatorial | 2.4
3: C1-C2-N4-C5 179°; C2-N4-C5-C6 -157°; C9-C10-N11-C12 -57°; C10-N11-C13-C14 26°; C17-C18-P19-C20 -8°; N4 on C5 axial; N11 on C10 axial | 7.3
4: C1-C2-N4-C5 177°; C2-N4-C5-C6 60°; C9-C10-N11-C12 -38°; C10-N11-C13-C14 42°; C17-C18-P19-C20 -6°; N4 on C5 equatorial; N11 on C10 equatorial | 9.1
5: C1-C2-N4-C5 -172°; C2-N4-C5-C6 -94°; C9-C10-N11-C12 59°; C10-N11-C13-C14 -103°; C17-C18-P19-C20 -108° | 13.9

CC(=O)N[C@@H]1CCCC[C@@H]1NC(=O)Nc1ccccc1:

1: C1-C2-N4-C5 174°; C2-N4-C5-C6 -151°; C9-C10-N11-C12 80°; C10-N11-C12-O13 -9°; N11-C12-N14-C15 -180°; N4 on C5 axial; N11 on C10 equatorial; hydrogen bond N11-H···O3 1.92 Å | 0.0
2: C1-C2-N4-C5 -175°; C2-N4-C5-C6 -75°; C9-C10-N11-C12 147°; C10-N11-C12-O13 12°; N11-C12-N14-C15 -173°; N4 on C5 equatorial; N11 on C10 axial; hydrogen bond N4-H···O13 1.96 Å | 5.5
3: C1-C2-N4-C5 -174°; C2-N4-C5-C6 -79°; C9-C10-N11-C12 -50°; C10-N11-C12-O13 -2°; N11-C12-N14-C15 -2°; N4 on C5 axial; N11 on C10 equatorial; hydrogen bond N4-H···O13 1.93 Å | 11.1

CC(=O)N[C@@H]1CCCC[C@@H]2CC[C@@H]21:

1: C1-C2-N4-C5 176°; C2-N4-C5-C6 -80° | 0.0
2: C1-C2-N4-C5 179°; C2-N4-C5-C6 -78° | 1.2
3: C1-C2-N4-C5 176°; C2-N4-C5-C6 -75° | 4.2
4: C1-C2-N4-C5 -178°; C2-N4-C5-C6 -154° | 5.6
5: C1-C2-N4-C5 -10°; C2-N4-C5-C6 -93° | 9.6

CC(=O)N[C@@H]1CCCC[C@@H]2CC[C@H]21:

1: C1-C2-N4-C5 -177°; C2-N4-C5-C6 -138° | 0.0
2: C1-C2-N4-C5 178°; C2-N4-C5-C6 -81° | 0.4
3: C1-C2-N4-C5 -177°; C2-N4-C5-C6 -154° | 2.8
4: C1-C2-N4-C5 175°; C2-N4-C5-C6 62° | 5.9
5: C1-C2-N4-C5 5°; C2-N4-C5-C6 -121° | 11.1

CC(=O)N[C@@H]1CCCC[C@H]2CC[C@@H]21:

1: C1-C2-N4-C5 -178°; C2-N4-C5-C6 -153° | 0.0
2: C1-C2-N4-C5 173°; C2-N4-C5-C6 -84° | 5.4
3: C1-C2-N4-C5 -175°; C2-N4-C5-C6 61° | 7.1
4: C1-C2-N4-C5 8°; C2-N4-C5-C6 -139° | 11.8
5: C1-C2-N4-C5 -10°; C2-N4-C5-C6 -95° | 13.9

CC(=O)N[C@@H]1CCCC[C@H]2CC[C@H]21:

1: C1-C2-N4-C5 180°; C2-N4-C5-C6 -78° | 0.0
2: C1-C2-N4-C5 175°; C2-N4-C5-C6 60° | 7.7
3: C1-C2-N4-C5 -178°; C2-N4-C5-C6 -128° | 10.0
4: C1-C2-N4-C5 178°; C2-N4-C5-C6 -76° | 10.7
5: C1-C2-N4-C5 179°; C2-N4-C5-C6 -80° | 11.0